# Computed bond dissociation enthalpies (gas phase, 298.15 K, from a machine-learned potential, ±0.5 kcal/mol)

## CC#CCC(Br)CC

bond: radicals formed | bond dissociation enthalpy (kcal/mol)
C-C: methyl radical, [CH3] + [C]#CCC(Br)CC | 125.8
C-C: [C]#CC + [CH2]C(Br)CC | 122.3
C-C: [CH2]C#CC + CC[CH]Br | 78.1
C-Br: CC#CC[CH]CC + bromine atom, [Br] | 72.9
C-C: CC#CC[CH]Br + ethyl radical, [CH2]C | 90.2
C-C: [CH2]C(Br)CC#CC + methyl radical, [CH3] | 88.5
C-H: [CH2]C#CCC(Br)CC + hydrogen atom, [H] | 91.0
C-H: CC#C[CH]C(Br)CC + hydrogen atom, [H] | 87.9
C-H: CC#CC[C](Br)CC + hydrogen atom, [H] | 98.3
C-H: CC#CCC(Br)[CH]C + hydrogen atom, [H] | 96.2
C-H: [CH2]CC(Br)CC#CC + hydrogen atom, [H] | 101.8

## O=C(O)C1CCC(O)CC1

C-O: O=[C]C1CCC(O)CC1 + hydroxyl radical, [OH] | 109.3
C-C: O=[C]O + OC1CC[CH]CC1 | 92.0
C-O: O=C(O)C1CC[CH]CC1 + hydroxyl radical, [OH] | 96.1
O-H: [O]C(=O)C1CCC(O)CC1 + hydrogen atom, [H] | 109.5
C-H: O=C(O)[C]1CCC(O)CC1 + hydrogen atom, [H] | 91.2
C-H: O=C(O)C1[CH]CC(O)CC1 + hydrogen atom, [H] | 99.7
C-H: O=C(O)C1C[CH]C(O)CC1 + hydrogen atom, [H] | 100.1
C-H: O=C(O)C1CC[C](O)CC1 + hydrogen atom, [H] | 94.3
O-H: [O]C1CCC(C(=O)O)CC1 + hydrogen atom, [H] | 106.1

## Nc1ccc2ccccc2c1

C-N: amino radical, [NH2] + [c]1ccc2ccccc2c1 | 104.3
N-H: [NH]c1ccc2ccccc2c1 + hydrogen atom, [H] | 89.5
C-H: Nc1[c]cc2ccccc2c1 + hydrogen atom, [H] | 113.1
C-H: Nc1c[c]c2ccccc2c1 + hydrogen atom, [H] | 113.0
C-H: Nc1ccc2[c]cccc2c1 + hydrogen atom, [H] | 112.8
C-H: Nc1ccc2c[c]ccc2c1 + hydrogen atom, [H] | 113.0
C-H: Nc1ccc2cc[c]cc2c1 + hydrogen atom, [H] | 112.5
C-H: Nc1ccc2ccc[c]c2c1 + hydrogen atom, [H] | 112.9
C-H: Nc1[c]c2ccccc2cc1 + hydrogen atom, [H] | 113.9